Calculated isomers (isolated molecules, 298.15 K):

C14H14N6O4 (±4 kJ/mol)

isomer                                                 ΔH relative to the lowest isomer listed (kJ/mol)
C#C/C(=N\O)N(CC(=O)c1ncno1)c1nonc1CCC1CC1              738.8
CNc1nc(OCc2cccc3nonc23)c(NN)cc1C(=O)O                  203.7
CC(=O)N/C(=C\c1nn[nH]n1)c1cnc(C)c2c1C[C@@H](C(=O)O)O2  0.0

C8H14O2 (±0.8 kJ/mol)

isomer            ΔH relative to the lowest isomer listed (kJ/mol)
CCC/C=C\CC(=O)OC  3.9
CCC/C=C/CC(=O)OC  0.0

C19H16N2OS (±4 kJ/mol)

isomer                                  ΔH relative to the lowest isomer listed (kJ/mol)
ONc1cccc2cccc(/N=C/c3ccc4c(c3)CCS4)c12  183.9
OCCc1cc2cnccc2cc1Cc1cccc2scnc12         0.0